**Bond dissociation enthalpies, calculated (isolated molecules, 298.15 K, from a machine-learned potential, ±2 kJ/mol)**

**O=[N+]([O-])c1c[nH]c2cc(Cl)ccc12**

{"bond": "C-H", "radicals_formed": "O=[N+]([O-])c1[c][nH]c2cc(Cl)ccc12 + hydrogen atom ([H])", "bond_dissociation_enthalpy_kj_per_mol": 511}
{"bond": "C-H", "radicals_formed": "O=[N+]([O-])c1c[nH]c2[c]c(Cl)ccc12 + hydrogen atom ([H])", "bond_dissociation_enthalpy_kj_per_mol": 485}
{"bond": "C-H", "radicals_formed": "O=[N+]([O-])c1c[nH]c2cc(Cl)c[c]c12 + hydrogen atom ([H])", "bond_dissociation_enthalpy_kj_per_mol": 483}
{"bond": "C-H", "radicals_formed": "O=[N+]([O-])c1c[nH]c2cc(Cl)[c]cc12 + hydrogen atom ([H])", "bond_dissociation_enthalpy_kj_per_mol": 481}
{"bond": "C-Cl", "radicals_formed": "O=[N+]([O-])c1c[nH]c2c[c]ccc12 + chlorine atom ([Cl])", "bond_dissociation_enthalpy_kj_per_mol": 405}
{"bond": "N-H", "radicals_formed": "O=[N+]([O-])C1=C[N]c2cc(Cl)ccc21 + hydrogen atom ([H])", "bond_dissociation_enthalpy_kj_per_mol": 397}
{"bond": "C-N", "radicals_formed": "O=[N+][O-] + Clc1ccc2[c]c[nH]c2c1", "bond_dissociation_enthalpy_kj_per_mol": 337}

**O=[N+]([O-])c1c[nH]c2cc(O)ccc12**

{"bond": "C-H", "radicals_formed": "O=[N+]([O-])c1[c][nH]c2cc(O)ccc12 + hydrogen atom ([H])", "bond_dissociation_enthalpy_kj_per_mol": 511}
{"bond": "C-H", "radicals_formed": "O=[N+]([O-])c1c[nH]c2[c]c(O)ccc12 + hydrogen atom ([H])", "bond_dissociation_enthalpy_kj_per_mol": 483}
{"bond": "C-H", "radicals_formed": "O=[N+]([O-])c1c[nH]c2cc(O)c[c]c12 + hydrogen atom ([H])", "bond_dissociation_enthalpy_kj_per_mol": 482}
{"bond": "C-H", "radicals_formed": "O=[N+]([O-])c1c[nH]c2cc(O)[c]cc12 + hydrogen atom ([H])", "bond_dissociation_enthalpy_kj_per_mol": 476}
{"bond": "C-O", "radicals_formed": "O=[N+]([O-])c1c[nH]c2c[c]ccc12 + hydroxyl radical ([OH])", "bond_dissociation_enthalpy_kj_per_mol": 467}
{"bond": "N-H", "radicals_formed": "O=[N+]([O-])C1=C[N]c2cc(O)ccc21 + hydrogen atom ([H])", "bond_dissociation_enthalpy_kj_per_mol": 385}
{"bond": "O-H", "radicals_formed": "[O]c1ccc2c([N+](=O)[O-])c[nH]c2c1 + hydrogen atom ([H])", "bond_dissociation_enthalpy_kj_per_mol": 358}
{"bond": "C-N", "radicals_formed": "O=[N+][O-] + Oc1ccc2[c]c[nH]c2c1", "bond_dissociation_enthalpy_kj_per_mol": 341}

**O=[N+]([O-])c1ccc2c(Br)c[nH]c2c1**

{"bond": "C-H", "radicals_formed": "O=[N+]([O-])c1ccc2c(Br)[c][nH]c2c1 + hydrogen atom ([H])", "bond_dissociation_enthalpy_kj_per_mol": 507}
{"bond": "C-H", "radicals_formed": "O=[N+]([O-])c1[c]c2[nH]cc(Br)c2cc1 + hydrogen atom ([H])", "bond_dissociation_enthalpy_kj_per_mol": 487}
{"bond": "C-H", "radicals_formed": "O=[N+]([O-])c1[c]cc2c(Br)c[nH]c2c1 + hydrogen atom ([H])", "bond_dissociation_enthalpy_kj_per_mol": 485}
{"bond": "C-H", "radicals_formed": "O=[N+]([O-])c1c[c]c2c(Br)c[nH]c2c1 + hydrogen atom ([H])", "bond_dissociation_enthalpy_kj_per_mol": 481}
{"bond": "N-H", "radicals_formed": "O=[N+]([O-])c1ccc2c(c1)[N]C=C2Br + hydrogen atom ([H])", "bond_dissociation_enthalpy_kj_per_mol": 382}
{"bond": "C-Br", "radicals_formed": "O=[N+]([O-])c1ccc2[c]c[nH]c2c1 + bromine atom ([Br])", "bond_dissociation_enthalpy_kj_per_mol": 366}
{"bond": "C-N", "radicals_formed": "O=[N+][O-] + Brc1c[nH]c2c[c]ccc12", "bond_dissociation_enthalpy_kj_per_mol": 313}

**O=[N+]([O-])c1ccc2c(Cl)c[nH]c2c1**

{"bond": "C-H", "radicals_formed": "O=[N+]([O-])c1ccc2c(Cl)[c][nH]c2c1 + hydrogen atom ([H])", "bond_dissociation_enthalpy_kj_per_mol": 507}
{"bond": "C-H", "radicals_formed": "O=[N+]([O-])c1[c]c2[nH]cc(Cl)c2cc1 + hydrogen atom ([H])", "bond_dissociation_enthalpy_kj_per_mol": 488}
{"bond": "C-H", "radicals_formed": "O=[N+]([O-])c1[c]cc2c(Cl)c[nH]c2c1 + hydrogen atom ([H])", "bond_dissociation_enthalpy_kj_per_mol": 485}
{"bond": "C-H", "radicals_formed": "O=[N+]([O-])c1c[c]c2c(Cl)c[nH]c2c1 + hydrogen atom ([H])", "bond_dissociation_enthalpy_kj_per_mol": 481}
{"bond": "C-Cl", "radicals_formed": "O=[N+]([O-])c1ccc2[c]c[nH]c2c1 + chlorine atom ([Cl])", "bond_dissociation_enthalpy_kj_per_mol": 425}
{"bond": "N-H", "radicals_formed": "O=[N+]([O-])c1ccc2c(c1)[N]C=C2Cl + hydrogen atom ([H])", "bond_dissociation_enthalpy_kj_per_mol": 380}
{"bond": "C-N", "radicals_formed": "O=[N+][O-] + Clc1c[nH]c2c[c]ccc12", "bond_dissociation_enthalpy_kj_per_mol": 313}

**O=[N+]([O-])c1ccc2c(S)c[nH]c2c1**

{"bond": "C-H", "radicals_formed": "O=[N+]([O-])c1ccc2c(S)[c][nH]c2c1 + hydrogen atom ([H])", "bond_dissociation_enthalpy_kj_per_mol": 504}
{"bond": "C-H", "radicals_formed": "O=[N+]([O-])c1[c]c2[nH]cc(S)c2cc1 + hydrogen atom ([H])", "bond_dissociation_enthalpy_kj_per_mol": 487}
{"bond": "C-H", "radicals_formed": "O=[N+]([O-])c1[c]cc2c(S)c[nH]c2c1 + hydrogen atom ([H])", "bond_dissociation_enthalpy_kj_per_mol": 484}
{"bond": "C-H", "radicals_formed": "O=[N+]([O-])c1c[c]c2c(S)c[nH]c2c1 + hydrogen atom ([H])", "bond_dissociation_enthalpy_kj_per_mol": 480}
{"bond": "C-S", "radicals_formed": "O=[N+]([O-])c1ccc2[c]c[nH]c2c1 + sulfanyl radical ([SH])", "bond_dissociation_enthalpy_kj_per_mol": 399}
{"bond": "N-H", "radicals_formed": "O=[N+]([O-])c1ccc2c(c1)[N]C=C2S + hydrogen atom ([H])", "bond_dissociation_enthalpy_kj_per_mol": 370}
{"bond": "S-H", "radicals_formed": "O=[N+]([O-])c1ccc2c([S])c[nH]c2c1 + hydrogen atom ([H])", "bond_dissociation_enthalpy_kj_per_mol": 318}
{"bond": "C-N", "radicals_formed": "O=[N+][O-] + Sc1c[nH]c2c[c]ccc12", "bond_dissociation_enthalpy_kj_per_mol": 314}

**O=[N+]([O-])c1ccc2cc[nH]c2c1**

{"bond": "C-H", "radicals_formed": "O=[N+]([O-])c1ccc2[c]c[nH]c2c1 + hydrogen atom ([H])", "bond_dissociation_enthalpy_kj_per_mol": 504}
{"bond": "C-H", "radicals_formed": "O=[N+]([O-])c1ccc2c[c][nH]c2c1 + hydrogen atom ([H])", "bond_dissociation_enthalpy_kj_per_mol": 500}
{"bond": "C-H", "radicals_formed": "O=[N+]([O-])c1[c]c2[nH]ccc2cc1 + hydrogen atom ([H])", "bond_dissociation_enthalpy_kj_per_mol": 487}
{"bond": "C-H", "radicals_formed": "O=[N+]([O-])c1[c]cc2cc[nH]c2c1 + hydrogen atom ([H])", "bond_dissociation_enthalpy_kj_per_mol": 484}
{"bond": "C-H", "radicals_formed": "O=[N+]([O-])c1c[c]c2cc[nH]c2c1 + hydrogen atom ([H])", "bond_dissociation_enthalpy_kj_per_mol": 476}
{"bond": "N-H", "radicals_formed": "O=[N+]([O-])c1ccc2c(c1)[N]C=C2 + hydrogen atom ([H])", "bond_dissociation_enthalpy_kj_per_mol": 397}
{"bond": "C-N", "radicals_formed": "O=[N+][O-] + [c]1ccc2cc[nH]c2c1", "bond_dissociation_enthalpy_kj_per_mol": 316}

**OCc1c[nH]c2cc(Br)ccc12**

{"bond": "C-H", "radicals_formed": "OCc1[c][nH]c2cc(Br)ccc12 + hydrogen atom ([H])", "bond_dissociation_enthalpy_kj_per_mol": 500}
{"bond": "C-H", "radicals_formed": "OCc1c[nH]c2[c]c(Br)ccc12 + hydrogen atom ([H])", "bond_dissociation_enthalpy_kj_per_mol": 480}
{"bond": "C-H", "radicals_formed": "OCc1c[nH]c2cc(Br)[c]cc12 + hydrogen atom ([H])", "bond_dissociation_enthalpy_kj_per_mol": 478}
{"bond": "C-H", "radicals_formed": "OCc1c[nH]c2cc(Br)c[c]c12 + hydrogen atom ([H])", "bond_dissociation_enthalpy_kj_per_mol": 477}
{"bond": "C-C", "radicals_formed": "[CH2]O + Brc1ccc2[c]c[nH]c2c1", "bond_dissociation_enthalpy_kj_per_mol": 449}
{"bond": "O-H", "radicals_formed": "[O]Cc1c[nH]c2cc(Br)ccc12 + hydrogen atom ([H])", "bond_dissociation_enthalpy_kj_per_mol": 443}
{"bond": "N-H", "radicals_formed": "OCC1=C[N]c2cc(Br)ccc21 + hydrogen atom ([H])", "bond_dissociation_enthalpy_kj_per_mol": 384}
{"bond": "C-H", "radicals_formed": "O[CH]c1c[nH]c2cc(Br)ccc12 + hydrogen atom ([H])", "bond_dissociation_enthalpy_kj_per_mol": 356}
{"bond": "C-Br", "radicals_formed": "OCc1c[nH]c2c[c]ccc12 + bromine atom ([Br])", "bond_dissociation_enthalpy_kj_per_mol": 345}
{"bond": "C-O", "radicals_formed": "hydroxyl radical ([OH]) + [CH2]c1c[nH]c2cc(Br)ccc12", "bond_dissociation_enthalpy_kj_per_mol": 341}

**OCc1c[nH]c2cc(Cl)ccc12**

{"bond": "C-H", "radicals_formed": "OCc1[c][nH]c2cc(Cl)ccc12 + hydrogen atom ([H])", "bond_dissociation_enthalpy_kj_per_mol": 500}
{"bond": "C-H", "radicals_formed": "OCc1c[nH]c2[c]c(Cl)ccc12 + hydrogen atom ([H])", "bond_dissociation_enthalpy_kj_per_mol": 482}
{"bond": "C-H", "radicals_formed": "OCc1c[nH]c2cc(Cl)[c]cc12 + hydrogen atom ([H])", "bond_dissociation_enthalpy_kj_per_mol": 480}
{"bond": "C-H", "radicals_formed": "OCc1c[nH]c2cc(Cl)c[c]c12 + hydrogen atom ([H])", "bond_dissociation_enthalpy_kj_per_mol": 477}
{"bond": "C-C", "radicals_formed": "[CH2]O + Clc1ccc2[c]c[nH]c2c1", "bond_dissociation_enthalpy_kj_per_mol": 449}
{"bond": "O-H", "radicals_formed": "[O]Cc1c[nH]c2cc(Cl)ccc12 + hydrogen atom ([H])", "bond_dissociation_enthalpy_kj_per_mol": 443}
{"bond": "C-Cl", "radicals_formed": "OCc1c[nH]c2c[c]ccc12 + chlorine atom ([Cl])", "bond_dissociation_enthalpy_kj_per_mol": 406}
{"bond": "N-H", "radicals_formed": "OCC1=C[N]c2cc(Cl)ccc21 + hydrogen atom ([H])", "bond_dissociation_enthalpy_kj_per_mol": 384}
{"bond": "C-H", "radicals_formed": "O[CH]c1c[nH]c2cc(Cl)ccc12 + hydrogen atom ([H])", "bond_dissociation_enthalpy_kj_per_mol": 356}
{"bond": "C-O", "radicals_formed": "hydroxyl radical ([OH]) + [CH2]c1c[nH]c2cc(Cl)ccc12", "bond_dissociation_enthalpy_kj_per_mol": 341}